Relaxed molecules: calculated positions (Å); atoms in the order of the SMILES, hydrogens last

## CC(=S)C(N)=O

{"atoms": ["C", "C", "S", "C", "N", "O", "H", "H", "H", "H", "H"],
 "positions": [[1.567, 0.528, -0.469], [0.229, -0.121, -0.583], [-0.302, -0.876, -1.916], [-0.612, -0.019, 0.685], [-1.838, -0.573, 0.629], [-0.158, 0.541, 1.666], [2.117, 0.436, -1.398], [2.121, 0.07, 0.351], [1.442, 1.577, -0.199], [-2.147, -1.029, -0.21], [-2.418, -0.533, 1.446]]}

## Cl/C=C/CCl

C2=C3 E: Cl1 and C4 on opposite sides

{"atoms": ["Cl", "C", "C", "C", "Cl", "H", "H", "H", "H"],
 "positions": [[-2.354, -1.707, -0.336], [-1.261, -0.446, 0.089], [0.038, -0.496, -0.185], [0.953, 0.605, 0.214], [1.683, 1.375, -1.234], [-1.73, 0.384, 0.596], [0.458, -1.344, -0.709], [0.429, 1.385, 0.759], [1.786, 0.242, 0.808]]}

## C#CC[C@](O)(C[C@@H]1CO1)OC

{"atoms": ["C", "C", "C", "C", "O", "C", "C", "C", "O", "O", "C", "H", "H", "H", "H", "H", "H", "H", "H", "H", "H", "H", "H"],
 "positions": [[0.15, -3.346, 1.975], [-0.288, -2.443, 1.308], [-0.782, -1.29, 0.561], [0.241, -0.148, 0.577], [0.678, 0.122, 1.881], [-0.36, 1.156, 0.066], [-0.818, 1.069, -1.358], [-1.933, 1.877, -1.842], [-2.112, 0.485, -1.569], [1.298, -0.605, -0.238], [2.408, 0.27, -0.342], [0.522, -4.164, 2.541], [-0.994, -1.563, -0.471], [-1.71, -0.936, 1.008], [0.895, -0.725, 2.288], [0.389, 1.942, 0.169], [-1.202, 1.424, 0.704], [-0.079, 0.739, -2.079], [-2.437, 2.543, -1.153], [-1.987, 2.147, -2.89], [3.216, -0.315, -0.771], [2.709, 0.645, 0.635], [2.196, 1.114, -1.002]]}

## C=C(/C=C/OC)C1CCC1

C3=C4 E: C2 and O5 on opposite sides

{"atoms": ["C", "C", "C", "C", "O", "C", "C", "C", "C", "C", "H", "H", "H", "H", "H", "H", "H", "H", "H", "H", "H", "H", "H", "H"],
 "positions": [[-0.619, -2.208, -0.067], [-0.138, -0.958, -0.152], [-0.453, -0.141, -1.323], [0.034, 1.095, -1.514], [-0.197, 1.914, -2.565], [-1.053, 1.408, -3.571], [0.717, -0.363, 0.925], [0.97, -1.123, 2.245], [0.94, 0.235, 2.977], [0.156, 0.807, 1.779], [-1.238, -2.618, -0.853], [-0.4, -2.847, 0.776], [-1.109, -0.588, -2.057], [0.693, 1.572, -0.805], [-1.129, 2.184, -4.324], [-2.042, 1.187, -3.165], [-0.636, 0.502, -4.015], [1.677, -0.059, 0.5], [1.867, -1.734, 2.316], [0.104, -1.722, 2.521], [1.935, 0.674, 3.04], [0.472, 0.272, 3.958], [0.367, 1.827, 1.466], [-0.919, 0.689, 1.914]]}